Isomers (calculated, isolated molecules, 298.15 K, machine-learned potential, ±0.3 kcal/mol)

C12H14BrClO:

isomer	relative enthalpy (kcal/mol)
OC[C@@H]1[C@H](Cc2ccccc2Cl)C[C@H]1Br	2.9
OC[C@@H]1[C@@H](Cc2ccccc2Cl)C[C@@H]1Br	1.7
OC[C@@H]1[C@H](Cc2ccccc2Cl)C[C@@H]1Br	1.4
OC[C@@H]1[C@@H](Cc2ccccc2Cl)C[C@H]1Br	0.0

C15H16N4:

isomer	relative enthalpy (kcal/mol)
Cc1cccc(/C=C\[C@@H]2NCNc3nnccc32)c1	1.4
Cc1cccc(/C=C/[C@@H]2NCNc3nnccc32)c1	0.0